Computed isomers (isolated molecules, 298.15 K)

C16H25N3OS (±1.3 kJ/mol)

isomer: ΔH relative to the lowest isomer listed (kJ/mol)
- CN[C@H]1[C@H]2NCCCS[C@H]2C[C@@]1(O)CNc1ccccc1: 16
- CN[C@H]1[C@H]2NCCCS[C@@H]2C[C@]1(O)CNc1ccccc1: 0
- CN[C@H]1[C@H]2NCCCS[C@H]2C[C@]1(O)CNc1ccccc1: 3
- CN[C@H]1[C@H]2NCCCS[C@@H]2C[C@@]1(O)CNc1ccccc1: 21

C8H17N5O (±3 kJ/mol)

- CN(CNc1nnon1)CC(C)(C)C: 162
- NN[C@]1(/C=N\O)CN[C@H]2CNCC[C@H]21: 172
- CC(C)(c1nnn[nH]1)[C@H](CN)CCO: 0

C20H28N4 (±1.4 kJ/mol)

- CC(C)(C)[C@H]1CC[C@H](NCc2cccnn2)Cc2ccncc2C1: 0
- CC(C)(C)[C@H]1CC[C@@H](NCc2cccnn2)Cc2ccncc2C1: 0

C7H14O2Si (±0.8 kJ/mol)

- CC(=O)O/C=C/[Si](C)(C)C: 0
- CC(=O)O/C=C\[Si](C)(C)C: 2

C7H12OS (±1.7 kJ/mol)

- CO[C@H]1C[C@@H]2CCS[C@@H]21: 121
- CC(=O)[C@H]1CCCSC1: 0
- CCC(=O)[C@H]1CCCS1: 2

C7H10O2 (±0.8 kJ/mol)

- C=C(C)C/C=C\C(=O)O: 5
- C=C(C)C/C=C/C(=O)O: 0

C11H17N5OS (±3 kJ/mol)

- CN(c1ccnnn1)[C@H]1OCS[C@H]2CCNC[C@H]12: 151
- COc1nnsc1/N=N/[C@H]1NCC[C@@H]2CCC[C@@H]21: 191
- CC(C)(C)c1ccc(NC(=O)[C@]2(NN)CS2)nn1: 90
- C(=N\c1nnsn1)/[C@]12CCCN[C@H]1CCCCO2: 96
- O=Cn1cc(CN[C@H]2CN[C@H]3CCSC[C@@H]32)nn1: 68
- c1nnc(N[C@]23CCCC[C@H]2N[C@H]2NCS[C@H]23)o1: 0

C10H20ClN (±0.9 kJ/mol)

- CC(C)[C@H]1CC[C@H](CN)[C@@H](Cl)C1: 1
- CC(C)[C@H]1CC[C@H](CN)[C@H](Cl)C1: 0
- CC(C)[C@H]1CC[C@@H](CN)[C@H](Cl)C1: 19
- CC(C)[C@H]1CC[C@@H](CN)[C@@H](Cl)C1: 11